Bonds broken and formed (calculated, isolated molecules, 298.15 K, bond dissociation enthalpies in kJ/mol, from a machine-learned potential, ±1.9 kJ/mol):

C=COCOC(F)(F)F + hydrogen, [H][H] → vinyl alcohol, C=CO + COC(F)(F)F: ΔH -59 kJ/mol
  broken: O-C in C=COCOC(F)(F)F 286, H-H in hydrogen, [H][H] 435
  formed: O-H in vinyl alcohol, C=CO 358, C-H in COC(F)(F)F 422

C=COCS + hydrogen sulfide, S → C=C(S)OCS + hydrogen, [H][H]: ΔH 48 kJ/mol
  broken: C-H in C=COCS 455, S-H in hydrogen sulfide, S 380
  formed: C-S in C=C(S)OCS 352, H-H in hydrogen, [H][H] 435